## Computed proton affinities (isolated molecules, 298.15 K, ±0.6 kcal/mol)

### O=C(CCO)Nc1cccc(C(=O)O)c1

ion formed,atom,proton affinity (kcal/mol)
O=C(O)c1cccc(NC(=[OH+])CCO)c1,O,218.5
O=C(CCO)Nc1cccc(C(O)=[OH+])c1,O,205.5

### O=C(CCO)Nc1cccc(C(F)(F)F)c1

ion formed,atom,proton affinity (kcal/mol)
OCCC(=[OH+])Nc1cccc(C(F)(F)F)c1,O,214.6

### O=C(CCO)Nc1cccc(C2CC2)c1

ion formed,atom,proton affinity (kcal/mol)
OCCC(=[OH+])Nc1cccc(C2CC2)c1,O,221.2

### O=C(CCO)Nc1cccc(F)c1

ion formed,atom,proton affinity (kcal/mol)
OCCC(=[OH+])Nc1cccc(F)c1,O,217.0

### O=C(CCO)Nc1cccc([N+](=O)[O-])c1

ion formed,atom,proton affinity (kcal/mol)
O=[N+]([O-])c1cccc(NC(=[OH+])CCO)c1,O,212.3

### O=C(CCO)Nc1ccccc1

ion formed,atom,proton affinity (kcal/mol)
OCCC(=[OH+])Nc1ccccc1,O,220.3

### O=C(CCc1ccccc1)Nc1cccc(Cl)c1

ion formed,atom,proton affinity (kcal/mol)
[OH+]=C(CCc1ccccc1)Nc1cccc(Cl)c1,O,215.5

### O=C(CCc1ccccc1)Nc1cccc(S)c1

ion formed,atom,proton affinity (kcal/mol)
[OH+]=C(CCc1ccccc1)Nc1cccc(S)c1,O,218.8
O=C(CCc1ccccc1)Nc1cccc([SH2+])c1,S,195.8

### O=C(CCl)Nc1cccc(-c2ccccc2)c1

ion formed,atom,proton affinity (kcal/mol)
[OH+]=C(CCl)Nc1cccc(-c2ccccc2)c1,O,207.0

### O=C(CCl)Nc1cccc(Br)c1

ion formed,atom,proton affinity (kcal/mol)
[OH+]=C(CCl)Nc1cccc(Br)c1,O,202.6

### O=C(CCl)Nc1cccc(CO)c1

ion formed,atom,proton affinity (kcal/mol)
OCc1cccc(NC(=[OH+])CCl)c1,O,208.2
O=C(CCl)Nc1cccc(C[OH2+])c1,O,193.4

### O=C(CCl)Nc1cccc(Cc2ccccc2)c1

ion formed,atom,proton affinity (kcal/mol)
[OH+]=C(CCl)Nc1cccc(Cc2ccccc2)c1,O,211.9